# Tautomeric equilibria (calculated, gas phase, 298.15 K, ±0.02 eV)

tautomer A	tautomer B	ΔH (A to B) (eV)	ΔG (A to B) (eV)	B at equilibrium (%)
O=C(CC=NO)Nc1cnco1	ON=CCC(O)=Nc1cnco1	0.422	0.403	<1
O=C(CC=NO)Nc1cnco1	O=NCC=C(O)Nc1cnco1	1.601	1.591	<1
O=C(CC=NO)Nc1cnco1	O=NCCC(=O)Nc1cnco1	0.686	0.667	<1
O=C(CC=NO)Nc1cnco1	O=C(C=CNO)Nc1cnco1	0.337	0.329	<1
[N-]=[N+]=CC(=O)Cc1ccccc1	[N-]=[N+]=CC(O)=Cc1ccccc1	0.553	0.562	<1
CC#CCN(C)C(=O)Cc1ccc(C#N)cc1	CC#CCN(C)C(O)=Cc1ccc(C#N)cc1	0.825	0.840	<1